Distorted molecules, calculated positions (Å) and forces (eV/Å, ±0.009). Atoms in the order of the SMILES, hydrogens last

COC(=O)COC(=N)COC(F)(F)F

Energy above the relaxed shape: 0.241 eV

atom x y z Fx Fy Fz
C1 -1.570 -0.506 -3.925 -0.022 0.001 0.005
O2 -2.088 -0.274 -2.609 -0.012 0.004 -0.027
C3 -1.286 -0.682 -1.621 0.037 -0.017 0.011
O4 -0.220 -1.212 -1.773 -0.026 0.012 0.003
C5 -1.945 -0.413 -0.284 -0.023 -0.022 -0.040
O6 -1.031 -0.605 0.776 -0.055 -0.010 -0.093
C7 -0.067 0.334 0.864 -0.118 -0.207 0.878
N8 -0.057 1.368 0.144 0.219 -0.158 0.029
C9 0.877 -0.107 1.987 2.737 0.678 -5.159
O10 1.881 0.949 2.044 -0.561 -0.521 0.521
C11 2.836 0.725 2.959 -0.006 0.087 -0.086
F12 3.656 1.757 2.959 0.055 0.017 0.011
F13 2.336 0.580 4.190 -0.001 -0.017 0.051
F14 3.542 -0.379 2.698 0.021 -0.006 0.019
H15 -0.625 0.015 -4.049 0.005 0.008 -0.006
H16 -1.416 -1.570 -4.086 -0.002 -0.004 -0.002
H17 -2.319 -0.117 -4.605 0.018 -0.009 0.016
H18 -2.352 0.595 -0.280 -0.002 0.005 0.001
H19 -2.742 -1.136 -0.131 -0.003 0.005 0.002
H20 0.747 1.944 0.368 -0.032 0.019 0.036
H21 1.398 -1.018 1.591 -0.614 0.563 0.670
H22 0.404 -0.262 2.857 -1.615 -0.427 3.161

[N-]=[N+]=CC=O

Energy above the relaxed shape: 0.784 eV

atom x y z Fx Fy Fz
N1 0.025 -1.577 1.827 -1.044 1.999 -3.642
N2 -0.243 -1.005 0.847 0.837 -0.645 2.163
C3 -0.494 -0.236 -0.270 -0.955 -4.414 3.957
C4 0.275 0.847 -0.442 5.456 2.121 2.802
O5 0.275 1.558 -1.378 -0.815 2.277 -3.219
H6 -1.187 -0.697 -0.876 -1.295 -0.405 -1.409
H7 1.208 1.068 0.322 -2.183 -0.932 -0.651

N#CC[C@@H]1CCC=C[C@H]1S

Energy above the relaxed shape: 0.347 eV

atom x y z Fx Fy Fz
N1 1.343 3.291 0.441 -0.157 -0.170 -0.282
C2 0.982 2.566 -0.390 0.475 0.249 0.388
C3 0.536 1.577 -1.362 -4.415 1.056 2.183
C4 0.013 0.307 -0.632 -0.256 -0.339 -1.243
C5 -1.163 0.574 0.291 -0.333 0.078 -0.034
C6 -1.766 -0.742 0.770 0.922 -0.816 -0.709
C7 -0.692 -1.700 1.269 -1.388 0.162 0.176
C8 0.587 -1.538 1.004 0.855 0.981 -0.877
C9 1.146 -0.427 0.106 -0.873 -0.315 0.335
S10 2.417 -1.047 -1.029 -0.442 -0.715 -0.258
H11 -0.340 2.056 -1.914 1.149 -0.684 0.477
H12 1.261 1.321 -2.000 2.762 -0.740 -2.432
H13 -0.377 -0.366 -1.444 0.486 0.407 0.545
H14 -0.790 1.146 1.141 -0.153 0.078 0.173
H15 -1.964 1.169 -0.196 0.617 -0.189 0.108
H16 -2.433 -0.565 1.570 -0.874 0.237 0.838
H17 -2.351 -1.237 -0.033 0.279 0.308 0.309
H18 -1.008 -2.519 1.927 0.127 0.308 -0.358
H19 1.301 -2.205 1.413 0.646 -0.504 0.301
H20 1.683 0.296 0.720 0.091 0.062 0.136
H21 1.634 -2.050 -1.540 0.482 0.545 0.224

C=C[C@@H](C=O)C[C@@H](C=C)c1ccc(C)cc1

Energy above the relaxed shape: 7.974 eV

atom x y z Fx Fy Fz
C1 -2.255 0.550 3.274 2.349 12.455 11.337
C2 -2.446 -0.394 2.582 0.101 -7.990 -8.424
C3 -1.255 -0.895 1.599 -6.603 4.854 -4.128
C4 -0.998 -2.128 2.051 2.550 -8.047 -2.049
O5 -1.151 -3.195 1.367 -0.126 2.618 2.299
C6 -1.757 -0.808 0.046 -5.910 -0.586 1.781
C7 -0.853 -1.195 -1.026 4.860 0.558 3.330
C8 -1.453 -1.204 -2.298 1.235 2.749 -5.174
C9 -0.980 -0.411 -3.377 -10.980 -8.809 0.271
C10 0.459 -0.257 -0.853 -3.285 -5.023 -0.303
C11 0.278 1.023 -0.814 -2.404 9.273 -1.345
C12 1.297 1.985 -0.792 4.228 2.004 1.809
C13 2.756 1.538 -0.515 -8.892 -4.678 -0.896
C14 3.895 2.304 -0.440 -2.535 4.441 4.588
C15 2.763 0.112 -0.342 2.299 -0.321 -1.037
C16 1.651 -0.771 -0.528 3.149 -2.115 -0.376
H17 -1.336 1.236 3.502 -0.996 -1.904 -1.208
H18 -2.958 0.956 4.146 0.542 -1.090 -2.371
H19 -3.445 -0.715 2.455 -0.609 -1.302 -0.171
H20 -0.543 -0.161 1.674 2.110 1.315 0.747
H21 -0.368 -2.154 2.902 0.233 -0.512 1.666
H22 -2.335 0.131 -0.211 1.376 -0.162 0.767
H23 -2.804 -1.475 -0.119 2.730 0.865 0.890
H24 -0.409 -2.120 -0.633 -0.465 -0.569 -0.978
H25 -2.330 -1.778 -2.453 -0.688 -0.546 -0.073
H26 -0.196 0.035 -3.379 9.246 5.598 0.395
H27 -1.417 -0.665 -4.409 0.380 0.798 1.741
H28 -0.749 1.607 -0.992 1.896 -2.006 0.400
H29 1.209 3.222 -0.750 -0.449 -3.531 -0.360
H30 4.160 2.659 -1.292 2.169 1.918 -5.624
H31 3.623 3.286 0.141 0.865 -1.730 -0.505
H32 4.558 1.733 0.021 3.613 -1.717 1.996
H33 3.825 -0.372 -0.338 -1.962 0.748 0.501
H34 1.793 -1.934 -0.617 -0.025 2.440 0.504